## Bond dissociation enthalpy by substituent, calculated (isolated molecules, 298.15 K, from a machine-learned potential, ±0.03 eV)

{"substituent": "dimethylamino", "molecule": "CN(C)c1nc2ccc(C(F)(F)F)cc2[nH]1", "product": "CN(C)c1nc2c[c]c(C(F)(F)F)cc2[nH]1 + [H]", "bond_dissociation_enthalpy_ev": 4.954}
{"substituent": "amino", "molecule": "Nc1nc2ccc(C(F)(F)F)cc2[nH]1", "product": "Nc1nc2c[c]c(C(F)(F)F)cc2[nH]1 + [H]", "bond_dissociation_enthalpy_ev": 4.955}
{"substituent": "tert-butyl", "molecule": "CC(C)(C)c1nc2ccc(C(F)(F)F)cc2[nH]1", "product": "CC(C)(C)c1nc2c[c]c(C(F)(F)F)cc2[nH]1 + [H]", "bond_dissociation_enthalpy_ev": 4.957}
{"substituent": "isopropyl", "molecule": "CC(C)c1nc2ccc(C(F)(F)F)cc2[nH]1", "product": "CC(C)c1nc2c[c]c(C(F)(F)F)cc2[nH]1 + [H]", "bond_dissociation_enthalpy_ev": 4.959}
{"substituent": "mercapto", "molecule": "FC(F)(F)c1ccc2nc(S)[nH]c2c1", "product": "FC(F)(F)c1[c]cc2nc(S)[nH]c2c1 + [H]", "bond_dissociation_enthalpy_ev": 4.960}
{"substituent": "methyl", "molecule": "Cc1nc2ccc(C(F)(F)F)cc2[nH]1", "product": "Cc1nc2c[c]c(C(F)(F)F)cc2[nH]1 + [H]", "bond_dissociation_enthalpy_ev": 4.961}
{"substituent": "methoxy", "molecule": "COc1nc2ccc(C(F)(F)F)cc2[nH]1", "product": "COc1nc2c[c]c(C(F)(F)F)cc2[nH]1 + [H]", "bond_dissociation_enthalpy_ev": 4.961}
{"substituent": "carbamoyl", "molecule": "NC(=O)c1nc2ccc(C(F)(F)F)cc2[nH]1", "product": "NC(=O)c1nc2c[c]c(C(F)(F)F)cc2[nH]1 + [H]", "bond_dissociation_enthalpy_ev": 4.962}
{"substituent": "methylthio", "molecule": "CSc1nc2ccc(C(F)(F)F)cc2[nH]1", "product": "CSc1nc2c[c]c(C(F)(F)F)cc2[nH]1 + [H]", "bond_dissociation_enthalpy_ev": 4.962}
{"substituent": "acetoxy", "molecule": "CC(=O)Oc1nc2ccc(C(F)(F)F)cc2[nH]1", "product": "CC(=O)Oc1nc2c[c]c(C(F)(F)F)cc2[nH]1 + [H]", "bond_dissociation_enthalpy_ev": 4.963}
{"substituent": "H", "molecule": "FC(F)(F)c1ccc2nc[nH]c2c1", "product": "FC(F)(F)c1[c]cc2nc[nH]c2c1 + [H]", "bond_dissociation_enthalpy_ev": 4.963}
{"substituent": "chloro", "molecule": "FC(F)(F)c1ccc2nc(Cl)[nH]c2c1", "product": "FC(F)(F)c1[c]cc2nc(Cl)[nH]c2c1 + [H]", "bond_dissociation_enthalpy_ev": 4.964}
{"substituent": "bromo", "molecule": "FC(F)(F)c1ccc2nc(Br)[nH]c2c1", "product": "FC(F)(F)c1[c]cc2nc(Br)[nH]c2c1 + [H]", "bond_dissociation_enthalpy_ev": 4.964}
{"substituent": "fluoro", "molecule": "Fc1nc2ccc(C(F)(F)F)cc2[nH]1", "product": "Fc1nc2c[c]c(C(F)(F)F)cc2[nH]1 + [H]", "bond_dissociation_enthalpy_ev": 4.965}
{"substituent": "ethynyl", "molecule": "C#Cc1nc2ccc(C(F)(F)F)cc2[nH]1", "product": "C#Cc1nc2c[c]c(C(F)(F)F)cc2[nH]1 + [H]", "bond_dissociation_enthalpy_ev": 4.967}
{"substituent": "methoxycarbonyl", "molecule": "COC(=O)c1nc2ccc(C(F)(F)F)cc2[nH]1", "product": "COC(=O)c1nc2c[c]c(C(F)(F)F)cc2[nH]1 + [H]", "bond_dissociation_enthalpy_ev": 4.968}
{"substituent": "formyl", "molecule": "O=Cc1nc2ccc(C(F)(F)F)cc2[nH]1", "product": "O=Cc1nc2c[c]c(C(F)(F)F)cc2[nH]1 + [H]", "bond_dissociation_enthalpy_ev": 4.972}
{"substituent": "methylsulfonyl", "molecule": "CS(=O)(=O)c1nc2ccc(C(F)(F)F)cc2[nH]1", "product": "CS(=O)(=O)c1nc2c[c]c(C(F)(F)F)cc2[nH]1 + [H]", "bond_dissociation_enthalpy_ev": 4.973}
{"substituent": "trifluoromethyl", "molecule": "FC(F)(F)c1ccc2nc(C(F)(F)F)[nH]c2c1", "product": "FC(F)(F)c1[c]cc2nc(C(F)(F)F)[nH]c2c1 + [H]", "bond_dissociation_enthalpy_ev": 4.974}
{"substituent": "nitro", "molecule": "O=[N+]([O-])c1nc2ccc(C(F)(F)F)cc2[nH]1", "product": "O=[N+]([O-])c1nc2c[c]c(C(F)(F)F)cc2[nH]1 + [H]", "bond_dissociation_enthalpy_ev": 4.979}